Calculated vibrations (isolated molecules, harmonic)

C=CCC(=O)C(F)F, C5H6F2O:

Harmonic vibrations (cm^-1): 26, 53, 82, 167, 227, 265, 396, 425, 546, 590, 617, 686, 843, 924, 947, 972, 1017, 1102, 1136, 1140, 1208, 1244, 1326, 1360, 1381, 1389, 1445, 1473, 1700, 1795, 3029, 3086, 3134, 3147, 3182, 3243
Zero-point energy: 64.8 kcal/mol
Entropy at 298.15 K (vibrations below 60 cm^-1 counted as 60): 386.3 J/(mol K)
Rotational constants (GHz): 3.725, 1.129, 1.056

C=CCC(=O)CC(=C)C, C8H12O:

Harmonic vibrations (cm^-1): 25, 40, 77, 89, 146, 184, 219, 338, 377, 407, 423, 483, 530, 606, 693, 755, 819, 861, 912, 916, 941, 948, 970, 994, 1024, 1043, 1072, 1100, 1159, 1216, 1265, 1280, 1318, 1323, 1325, 1420, 1451, 1454, 1477, 1481, 1489, 1502, 1687, 1702, 1769, 3034, 3056, 3057, 3097, 3118, 3120, 3133, 3142, 3143, 3163, 3231, 3238
Zero-point energy: 112.7 kcal/mol
Entropy at 298.15 K (vibrations below 60 cm^-1 counted as 60): 424.3 J/(mol K)
Rotational constants (GHz): 2.504, 1.039, 0.814

C=CCC(=O)CC(C)C, C8H14O:

Harmonic vibrations (cm^-1): 34, 43, 83, 104, 169, 220, 231, 261, 308, 345, 392, 417, 433, 546, 568, 694, 838, 841, 908, 921, 934, 939, 959, 979, 987, 1025, 1056, 1124, 1157, 1183, 1208, 1247, 1256, 1299, 1322, 1332, 1371, 1406, 1408, 1422, 1452, 1455, 1479, 1495, 1501, 1512, 1519, 1688, 1771, 3008, 3025, 3027, 3045, 3053, 3060, 3096, 3103, 3110, 3114, 3125, 3144, 3164, 3238
Zero-point energy: 127.5 kcal/mol
Entropy at 298.15 K (vibrations below 60 cm^-1 counted as 60): 429.1 J/(mol K)
Rotational constants (GHz): 2.524, 0.871, 0.798

C=CCC(=O)CC1CCC1, C9H14O:

Harmonic vibrations (cm^-1): 31, 42, 75, 85, 124, 183, 223, 319, 328, 397, 423, 540, 555, 632, 696, 773, 798, 842, 888, 916, 917, 936, 940, 958, 967, 990, 1023, 1032, 1088, 1122, 1150, 1173, 1203, 1221, 1249, 1258, 1261, 1267, 1280, 1289, 1308, 1322, 1353, 1416, 1454, 1455, 1479, 1484, 1492, 1519, 1687, 1770, 3011, 3047, 3049, 3050, 3052, 3068, 3078, 3112, 3114, 3124, 3135, 3144, 3163, 3238
Zero-point energy: 132.0 kcal/mol
Entropy at 298.15 K (vibrations below 60 cm^-1 counted as 60): 433.0 J/(mol K)
Rotational constants (GHz): 2.386, 0.681, 0.623

C=CCC(=O)CCCO, C7H12O2:

Harmonic vibrations (cm^-1): 25, 41, 79, 121, 151, 213, 249, 301, 362, 400, 436, 494, 553, 566, 671, 790, 848, 892, 920, 940, 950, 960, 1019, 1033, 1071, 1097, 1128, 1171, 1191, 1240, 1260, 1290, 1310, 1325, 1374, 1388, 1411, 1444, 1455, 1456, 1477, 1484, 1526, 1688, 1764, 3015, 3025, 3049, 3051, 3072, 3075, 3099, 3114, 3144, 3168, 3239, 3802
Zero-point energy: 113.5 kcal/mol
Entropy at 298.15 K (vibrations below 60 cm^-1 counted as 60): 419.6 J/(mol K)
Rotational constants (GHz): 2.337, 1.023, 0.925

C=CCC(=O)CS, C5H8OS:

Harmonic vibrations (cm^-1): 37, 69, 86, 171, 230, 259, 378, 406, 511, 595, 688, 745, 809, 844, 923, 945, 950, 1021, 1032, 1090, 1163, 1217, 1248, 1279, 1320, 1323, 1455, 1466, 1482, 1687, 1770, 2702, 3062, 3080, 3123, 3143, 3154, 3163, 3238
Zero-point energy: 74.1 kcal/mol
Entropy at 298.15 K (vibrations below 60 cm^-1 counted as 60): 385.3 J/(mol K)
Rotational constants (GHz): 3.223, 1.300, 1.039